# Calculated geometry (isolated molecules, Å, at the energy minimum)

## C[C@](C/C=N\O)(c1nc(F)nn1C(=O)O)[C@](O)(Br)c1ncncn1, C11H11BrFN7O4

35
C11H11BrFN7O4
C -3.172 1.366 0.195
N -2.432 0.746 1.124
Br 1.059 -2.779 1.940
C -0.556 -0.287 2.690
N 0.759 3.125 1.316
H -1.858 2.086 -2.619
C 0.869 -1.849 -0.621
C -0.497 1.038 -1.885
H 1.948 0.105 1.608
H 3.796 -1.426 -1.868
H 0.504 -3.279 -3.484
C 0.979 -2.741 -2.675
O -1.221 -2.143 0.478
N -1.403 0.949 -0.792
N 2.240 -2.374 -2.839
C 1.001 1.985 1.836
H 0.301 -0.578 3.290
C -0.130 -0.180 1.216
C 0.035 -1.629 0.636
N 2.142 -1.466 -0.648
H -1.191 -2.714 -0.309
H 0.502 3.971 -0.320
O -0.967 1.782 -2.869
H -0.929 0.672 3.037
C 2.764 -1.738 -1.785
H 1.114 2.032 2.911
C 1.153 0.673 1.126
N -2.628 1.537 -0.975
F -4.381 1.783 0.448
O 0.605 3.047 -0.081
N 0.240 -2.504 -1.589
C -1.300 0.486 0.497
O 0.556 0.480 -1.902
H 1.444 0.844 0.096
H -1.348 -1.020 2.816

Rotational constants (GHz): 0.284, 0.183, 0.157

## C[C@H](C/C=N/O)[C@]1(C)CCOC[C@H]1/C=N\O, C11H20N2O3

36
C11H20N2O3
H 0.186 0.821 -1.240
H -1.002 1.955 1.303
H 0.200 -3.554 0.300
C 0.465 -0.496 0.447
N -1.535 -3.212 1.181
H 2.282 1.658 -0.368
H -2.031 5.519 -0.853
C 0.180 -0.484 1.949
H 1.067 2.913 -0.159
H 2.615 -0.258 0.652
H 1.572 1.951 1.221
H 0.452 -1.439 2.397
C 1.360 1.911 0.152
H -3.174 -2.677 1.876
N -1.599 3.815 -0.233
H -1.880 0.765 0.350
H 2.048 -1.909 0.792
C -1.104 1.531 0.304
H -0.081 -0.882 -2.333
C -0.471 -1.504 -0.288
O 1.354 -2.237 -1.746
O -2.530 -2.225 1.326
H 3.237 -1.661 -1.325
C 0.236 0.922 -0.152
H -1.473 -1.080 -0.351
H -0.585 -2.566 -2.169
C -1.556 2.604 -0.626
H -1.832 2.356 -1.650
C 1.909 -0.978 0.236
C 2.233 -1.256 -1.219
O -2.034 4.656 -1.272
H 0.767 0.291 2.443
C -0.581 -2.815 0.430
H -0.873 -0.313 2.163
H 2.167 -0.343 -1.823
C 0.018 -1.781 -1.714

Rotational constants (GHz): 0.711, 0.321, 0.270

## C[C@H](C/C=N/O)[C@]1(C)CCOC[C@@H]1/C=N/O, C11H20N2O3

36
C11H20N2O3
H -2.408 -1.078 -0.906
C -3.117 -0.270 0.939
C -0.378 0.382 1.486
O 4.239 0.613 -2.946
H -0.967 2.382 0.637
H -1.335 1.062 3.299
H 2.641 1.400 -1.420
H -1.189 -2.256 1.544
C 1.784 -0.452 -0.505
H 0.529 0.047 1.993
C 0.308 -0.242 -0.888
H -1.582 -0.657 2.962
H 0.181 0.822 -1.115
H -4.097 0.025 0.571
H 2.045 -1.509 -0.558
C -0.157 1.804 1.075
H 0.063 -2.088 -2.016
O 0.989 3.670 0.827
H -3.214 -1.258 1.405
H 0.505 -2.198 1.086
H 4.808 0.037 -3.459
H -0.979 -0.773 -2.570
H 1.878 3.958 1.045
H 1.967 -0.104 0.512
N 3.496 -0.303 -2.178
C -1.518 0.338 2.507
O -2.757 0.681 1.925
H -0.717 -2.697 -0.086
N 0.984 2.335 1.267
H -2.155 0.652 -0.727
C -0.508 -2.009 0.732
H 0.741 -0.757 -2.935
C -0.667 -0.556 0.276
C 0.005 -1.011 -2.172
C 2.688 0.312 -1.410
C -2.109 -0.304 -0.197

Rotational constants (GHz): 0.757, 0.333, 0.261

## C[C@H](C/C=N\O)C1CCCC1, C9H17NO

28
C9H17NO
H -2.302 -0.746 -2.548
H 1.855 -0.605 3.882
H 0.120 -0.104 -1.727
H 1.768 -1.071 0.577
O 1.752 -0.528 2.932
C -0.651 -1.531 -0.291
C -2.570 -0.610 -1.498
H -2.149 0.817 0.066
H 1.172 2.190 -1.214
C -1.751 0.535 -0.915
H 3.581 1.302 1.059
C 0.558 0.682 0.212
H -0.510 -1.618 0.788
C -0.359 -0.080 -0.740
H 1.395 2.669 0.471
C 0.736 2.135 -0.214
H -2.231 -2.758 -1.218
H -1.750 1.425 -1.543
C -2.120 -1.822 -0.675
H -3.645 -0.442 -1.452
C 2.812 0.594 1.344
H -0.216 2.662 -0.233
H 2.415 0.016 -0.657
H 0.035 -2.237 -0.757
C 1.920 -0.024 0.316
N 2.768 0.390 2.604
H -2.731 -1.899 0.225
H 0.099 0.658 1.205

Rotational constants (GHz): 2.009, 0.589, 0.505